Computed reaction energies (gas phase, 298.15 K, ±3 kJ/mol)

{"reaction": "CS(=O)(=O)COCC(F)(F)F + C ⇌ CCOCS(C)(=O)=O + FC(F)F", "heat_of_reaction_kj_per_mol": 18}
{"reaction": "CC(=O)Nc1ccc(Cl)cc1CO + ClCl ⇌ CC(=O)Nc1ccc(Cl)cc1C(O)Cl + Cl", "heat_of_reaction_kj_per_mol": -127}
{"reaction": "O=CNC(=O)NF + O ⇌ NC(=O)NF + O=CO", "heat_of_reaction_kj_per_mol": 8}
{"reaction": "CC(=O)c1ncccc1C(N)=O + ClCl ⇌ CC(=O)c1ncc(Cl)cc1C(N)=O + Cl", "heat_of_reaction_kj_per_mol": -117}
{"reaction": "Nc1ccc(C2=CCCC2)cc1 + ClCl ⇌ Nc1ccc(C2=CC(Cl)CC2)cc1 + Cl", "heat_of_reaction_kj_per_mol": -135}
{"reaction": "CS(=O)C1=CC1CCO + Cl ⇌ CS(=O)C1C(Cl)C1CCO", "heat_of_reaction_kj_per_mol": -148}
{"reaction": "O=S(=O)(NCC1CC1)c1cccc(S)c1 + ClCl ⇌ O=S(=O)(NCC1CC1)c1cc(S)ccc1Cl + Cl", "heat_of_reaction_kj_per_mol": -112}
{"reaction": "CC(CO)CS + ClCl ⇌ CC(Cl)(CO)CS + Cl", "heat_of_reaction_kj_per_mol": -143}